Electron affinities of radicals (calculated, isolated molecules, 298.15 K, ±0.5 kcal/mol):

radical: anion, electron affinity (kcal/mol)
CC(=O)NC(=O)NCC[O]: CC(=O)NC(=O)NCC[O-], 58.1
[CH2]C(=O)NC(=O)NCCO: [CH2-]C(=O)NC(=O)NCCO, 59.6
CC(=O)NC(=O)[N]CCO: CC(=O)NC(=O)[N-]CCO, 79.0
CC(=O)[N]C(=O)NCCO: CC(=O)[N-]C(=O)NCCO, 90.3